Conformers, computed (isolated molecules, atoms numbered as in the SMILES, hydrogens last, ±0.1 kcal/mol)

N=C(C=O)CCF:

conformer  shape                                                   energy above the lowest (kcal/mol)
1          N1-C2-C3-O4 -180°; N1-C2-C5-C6 100°; C2-C5-C6-F7 -63°   0.00
2          N1-C2-C3-O4 180°; N1-C2-C5-C6 -1°; C2-C5-C6-F7 180°     0.89
3          N1-C2-C3-O4 -178°; N1-C2-C5-C6 104°; C2-C5-C6-F7 -180°  1.10
4          N1-C2-C3-O4 0°; N1-C2-C5-C6 98°; C2-C5-C6-F7 61°        1.75
5          N1-C2-C3-O4 0°; N1-C2-C5-C6 1°; C2-C5-C6-F7 180°        1.78

13
N=C(C=O)CCF conformer 1, 0.00 kcal/mol
N 0.18 1.63 -1.21
C 0.45 0.53 -0.62
C 1.03 -0.53 -1.50
O 1.32 -1.63 -1.09
C 0.22 0.19 0.83
C -1.03 -0.64 1.01
F -2.14 0.10 0.61
H -0.22 2.31 -0.56
H 1.16 -0.23 -2.55
H 0.13 1.11 1.41
H 1.06 -0.39 1.20
H -1.17 -0.91 2.05
H -1.00 -1.54 0.40

13
N=C(C=O)CCF conformer 2, 0.89 kcal/mol
N -0.67 -0.76 1.31
C -0.32 0.26 0.62
C -0.56 1.65 1.13
O -0.24 2.64 0.52
C 0.35 0.11 -0.71
C 0.56 -1.33 -1.10
F 1.18 -1.36 -2.34
H -1.11 -0.46 2.19
H -1.05 1.70 2.11
H -0.26 0.62 -1.46
H 1.30 0.64 -0.69
H 1.20 -1.85 -0.39
H -0.38 -1.87 -1.18

13
N=C(C=O)CCF conformer 3, 1.10 kcal/mol
N -1.16 -1.63 0.57
C -0.69 -0.66 -0.10
C -0.51 -0.93 -1.57
O -0.05 -0.12 -2.33
C -0.28 0.69 0.41
C 1.24 0.81 0.50
F 1.56 2.06 0.99
H -1.26 -1.38 1.55
H -0.85 -1.93 -1.88
H -0.71 0.85 1.40
H -0.64 1.47 -0.26
H 1.70 0.70 -0.48
H 1.65 0.07 1.19

13
N=C(C=O)CCF conformer 4, 1.75 kcal/mol
N 0.98 -0.37 1.68
C 0.24 -0.51 0.66
C 0.41 -1.70 -0.26
O 1.25 -2.54 -0.04
C -0.80 0.52 0.31
C -0.29 1.47 -0.75
F 0.02 0.75 -1.90
H 1.63 -1.16 1.72
H -0.26 -1.76 -1.13
H -1.71 0.03 -0.05
H -1.04 1.09 1.21
H -1.05 2.21 -1.02
H 0.62 1.97 -0.43

CS(=O)(=O)[C@@](O)(C#N)CC(F)F:

conformer  shape                                                                                                        energy above the lowest (kcal/mol)
1          C1-S2-C5-O6 -65°; S2-C5-O6-H16 -73°; S2-C5-C9-C10 60°; C5-C9-C10-F11 173°                                    0.00
2          C1-S2-C5-O6 -71°; S2-C5-O6-H16 -43°; S2-C5-C9-C10 171°; C5-C9-C10-F11 -174°; hydrogen bond O6-H···O3 2.18 Å  0.97
3          C1-S2-C5-O6 -159°; S2-C5-O6-H16 45°; S2-C5-C9-C10 170°; C5-C9-C10-F11 -175°; hydrogen bond O6-H···O4 2.18 Å  1.46
4          C1-S2-C5-O6 -63°; S2-C5-O6-H16 -65°; S2-C5-C9-C10 166°; C5-C9-C10-F11 47°                                    2.22
5          C1-S2-C5-O6 -152°; S2-C5-O6-H16 44°; S2-C5-C9-C10 -54°; C5-C9-C10-F11 -53°; hydrogen bond O6-H···O3 2.12 Å   2.42

19
CS(=O)(=O)[C@@](O)(C#N)CC(F)F conformer 1, 0.00 kcal/mol
C 1.98 -0.35 1.68
S 1.28 0.08 0.12
O 1.61 1.44 -0.21
O 1.54 -0.98 -0.81
C -0.54 0.00 0.42
O -0.89 -1.32 0.70
C -0.82 0.80 1.62
N -1.01 1.45 2.56
C -1.26 0.62 -0.78
C -1.00 -0.04 -2.11
F -1.82 0.52 -3.03
F -1.34 -1.37 -2.04
H 3.04 -0.48 1.49
H 1.82 0.46 2.38
H 1.53 -1.28 2.02
H -0.83 -1.82 -0.12
H -0.98 1.67 -0.86
H -2.33 0.56 -0.58
H 0.02 0.02 -2.47

19
CS(=O)(=O)[C@@](O)(C#N)CC(F)F conformer 2, 0.97 kcal/mol
C 1.93 1.39 -1.35
S 0.65 0.19 -1.45
O 1.24 -1.10 -1.71
O -0.42 0.67 -2.25
C 0.05 0.01 0.29
O 1.06 -0.65 1.01
C -0.12 1.35 0.86
N -0.22 2.44 1.23
C -1.25 -0.79 0.21
C -1.75 -1.20 1.58
F -2.82 -2.02 1.42
F -2.17 -0.11 2.26
H 2.40 1.38 -2.33
H 2.63 1.09 -0.58
H 1.49 2.36 -1.14
H 1.38 -1.37 0.44
H -2.02 -0.22 -0.30
H -1.05 -1.70 -0.36
H -1.01 -1.71 2.19

19
CS(=O)(=O)[C@@](O)(C#N)CC(F)F conformer 3, 1.46 kcal/mol
C -2.31 -0.99 -0.11
S -0.88 -1.15 0.91
O -1.10 -0.43 2.12
O -0.47 -2.52 0.93
C 0.50 -0.31 -0.01
O 1.67 -0.85 0.52
C 0.34 -0.64 -1.44
N 0.14 -0.95 -2.53
C 0.49 1.19 0.27
C 1.73 1.88 -0.24
F 1.68 3.18 0.14
F 1.75 1.86 -1.60
H -2.16 -1.52 -1.04
H -2.52 0.07 -0.27
H -3.11 -1.44 0.48
H 1.56 -1.81 0.58
H -0.38 1.66 -0.18
H 0.44 1.31 1.35
H 2.66 1.45 0.12

19
CS(=O)(=O)[C@@](O)(C#N)CC(F)F conformer 4, 2.22 kcal/mol
C -0.24 1.42 -2.33
S -0.68 -0.04 -1.45
O -0.00 -1.16 -2.04
O -2.09 -0.08 -1.23
C 0.16 0.16 0.18
O 1.54 0.18 -0.04
C -0.22 1.46 0.73
N -0.58 2.50 1.09
C -0.34 -1.01 1.04
C 0.47 -1.25 2.29
F 0.69 -0.08 2.95
F 1.68 -1.78 1.98
H -0.72 2.27 -1.86
H 0.84 1.51 -2.33
H -0.62 1.27 -3.33
H 1.80 -0.68 -0.38
H -1.38 -0.83 1.30
H -0.30 -1.93 0.44
H -0.03 -1.93 2.98

CO[C@@](O)(CS)c1ccc(N)cc1:

conformer  shape                                                                                      energy above the lowest (kcal/mol)
1          C1-O2-C3-O4 57°; O2-C3-O4-H17 72°; O2-C3-C5-S6 -67°; C3-C5-S6-H20 62°; O2-C3-C7-C8 142°    0.00
2          C1-O2-C3-O4 57°; O2-C3-O4-H17 69°; O2-C3-C5-S6 -65°; C3-C5-S6-H20 -119°; O2-C3-C7-C8 141°  1.81
3          C1-O2-C3-O4 56°; O2-C3-O4-H17 69°; O2-C3-C5-S6 -66°; C3-C5-S6-H20 -116°; O2-C3-C7-C8 -40°  1.85
4          C1-O2-C3-O4 60°; O2-C3-O4-H17 72°; O2-C3-C5-S6 -176°; C3-C5-S6-H20 -61°; O2-C3-C7-C8 139°  3.64
5          C1-O2-C3-O4 -65°; O2-C3-O4-H17 -66°; O2-C3-C5-S6 54°; C3-C5-S6-H20 58°; O2-C3-C7-C8 -20°   3.68

Cn1cnc(C(N)=O)n1:

conformer  shape                                 energy above the lowest (kcal/mol)
1          N4-C5-C6-N7 1°; C5-C6-N7-H14 0°       0.00
2          N4-C5-C6-N7 180°; C5-C6-N7-H14 -178°  1.39

15
Cn1cnc(C(N)=O)n1 conformer 1, 0.00 kcal/mol
C 2.56 0.71 0.68
N 1.25 0.39 0.14
C 0.80 0.50 -1.12
N -0.46 0.10 -1.19
C -0.72 -0.25 0.10
C -2.05 -0.78 0.53
N -2.93 -0.87 -0.50
O -2.30 -1.09 1.68
N 0.29 -0.10 0.94
H 3.00 -0.18 1.12
H 3.19 1.06 -0.14
H 2.46 1.48 1.43
H 1.40 0.87 -1.93
H -2.65 -0.60 -1.42
H -3.85 -1.22 -0.32

15
Cn1cnc(C(N)=O)n1 conformer 2, 1.39 kcal/mol
C -2.35 0.37 -0.83
N -1.19 -0.19 -0.18
C -1.07 -1.32 0.54
N 0.17 -1.48 0.95
C 0.79 -0.39 0.45
C 2.24 -0.09 0.64
N 2.65 1.06 0.04
O 2.97 -0.82 1.27
N 0.00 0.43 -0.25
H -2.18 0.45 -1.90
H -3.19 -0.30 -0.64
H -2.57 1.35 -0.42
H -1.89 -1.98 0.72
H 3.61 1.31 0.10
H 2.00 1.61 -0.50